## Calculated conformers of COc1ccc(C/C=C\SC)cc1 (gas phase, atoms numbered as in the SMILES, hydrogens last, ±0.004 eV)

conformer: shape | relative energy (eV)
- 1: C1-O2-C3-C4 1°; C5-C6-C7-C8 -111°; C6-C7-C8-C9 -104°; C8-C9-S10-C11 -158° | 0.000
- 2: C1-O2-C3-C4 180°; C5-C6-C7-C8 -121°; C6-C7-C8-C9 -104°; C8-C9-S10-C11 -160° | 0.003
- 3: C1-O2-C3-C4 180°; C5-C6-C7-C8 65°; C6-C7-C8-C9 -108°; C8-C9-S10-C11 -180° | 0.005
- 4: C1-O2-C3-C4 179°; C5-C6-C7-C8 103°; C6-C7-C8-C9 125°; C8-C9-S10-C11 -162° | 0.013